Calculated bond lengths and angles (isolated molecules, atoms numbered as in the SMILES, hydrogens last):

O=[N+]([O-])CCCCS:

{"bond": "O1=N2", "length_angstrom": 1.223}
{"bond": "N2-O3", "length_angstrom": 1.221}
{"bond": "N2-C4", "length_angstrom": 1.493}
{"bond": "C4-C5", "length_angstrom": 1.519}
{"bond": "C5-C6", "length_angstrom": 1.525}
{"bond": "C6-C7", "length_angstrom": 1.524}
{"bond": "C7-S8", "length_angstrom": 1.815}

{"angle": "O1-N2-O3", "value_degrees": 125.2}
{"angle": "O1-N2-C4", "value_degrees": 117.8}
{"angle": "O3-N2-C4", "value_degrees": 117.1}
{"angle": "N2-C4-C5", "value_degrees": 109.4}
{"angle": "C4-C5-C6", "value_degrees": 113.9}
{"angle": "C5-C6-C7", "value_degrees": 115.2}
{"angle": "C6-C7-S8", "value_degrees": 114.8}

C[S@](=O)/C=C/[C@H]1C[C@@H]1[Si](C)(C)C:

{"bond": "C1-S2", "length_angstrom": 1.799}
{"bond": "S2=O3", "length_angstrom": 1.481}
{"bond": "S2-C4", "length_angstrom": 1.773}
{"bond": "C4=C5", "length_angstrom": 1.333}
{"bond": "C5-C6", "length_angstrom": 1.467}
{"bond": "C6-C7", "length_angstrom": 1.504}
{"bond": "C7-C8", "length_angstrom": 1.506}
{"bond": "C8-Si9", "length_angstrom": 1.860}
{"bond": "Si9-C10", "length_angstrom": 1.870}
{"bond": "Si9-C11", "length_angstrom": 1.867}
{"bond": "Si9-C12", "length_angstrom": 1.867}
{"bond": "C8-C6", "length_angstrom": 1.525}

{"angle": "C1-S2-O3", "value_degrees": 106.7}
{"angle": "C1-S2-C4", "value_degrees": 96.3}
{"angle": "O3-S2-C4", "value_degrees": 107.3}
{"angle": "S2-C4-C5", "value_degrees": 119.1}
{"angle": "C4-C5-C6", "value_degrees": 125.1}
{"angle": "C5-C6-C7", "value_degrees": 118.4}
{"angle": "C5-C6-C8", "value_degrees": 117.9}
{"angle": "C7-C6-C8", "value_degrees": 59.6}
{"angle": "C6-C7-C8", "value_degrees": 60.9}
{"angle": "C7-C8-Si9", "value_degrees": 122.0}
{"angle": "C7-C8-C6", "value_degrees": 59.5}
{"angle": "Si9-C8-C6", "value_degrees": 120.4}
{"angle": "C8-Si9-C10", "value_degrees": 109.3}
{"angle": "C8-Si9-C11", "value_degrees": 109.0}

C[S@](=O)/C=C/[C@@H]1C[C@H]1[Si](C)(C)C:

{"bond": "C1-S2", "length_angstrom": 1.798}
{"bond": "S2=O3", "length_angstrom": 1.482}
{"bond": "S2-C4", "length_angstrom": 1.765}
{"bond": "C4=C5", "length_angstrom": 1.335}
{"bond": "C5-C6", "length_angstrom": 1.466}
{"bond": "C6-C7", "length_angstrom": 1.505}
{"bond": "C7-C8", "length_angstrom": 1.505}
{"bond": "C8-Si9", "length_angstrom": 1.862}
{"bond": "Si9-C10", "length_angstrom": 1.870}
{"bond": "Si9-C11", "length_angstrom": 1.866}
{"bond": "Si9-C12", "length_angstrom": 1.867}
{"bond": "C8-C6", "length_angstrom": 1.525}

{"angle": "C1-S2-O3", "value_degrees": 105.7}
{"angle": "C1-S2-C4", "value_degrees": 96.3}
{"angle": "O3-S2-C4", "value_degrees": 107.9}
{"angle": "S2-C4-C5", "value_degrees": 119.9}
{"angle": "C4-C5-C6", "value_degrees": 125.1}
{"angle": "C5-C6-C7", "value_degrees": 118.6}
{"angle": "C5-C6-C8", "value_degrees": 117.9}
{"angle": "C7-C6-C8", "value_degrees": 59.6}
{"angle": "C6-C7-C8", "value_degrees": 60.9}
{"angle": "C7-C8-Si9", "value_degrees": 122.3}
{"angle": "C7-C8-C6", "value_degrees": 59.5}
{"angle": "Si9-C8-C6", "value_degrees": 120.0}
{"angle": "C8-Si9-C10", "value_degrees": 109.2}
{"angle": "C8-Si9-C11", "value_degrees": 108.9}

C[S@](=O)/C=C/[C@@H]1C[C@@H]1[Si](C)(C)C:

{"bond": "C1-S2", "length_angstrom": 1.799}
{"bond": "S2=O3", "length_angstrom": 1.483}
{"bond": "S2-C4", "length_angstrom": 1.774}
{"bond": "C4=C5", "length_angstrom": 1.333}
{"bond": "C5-C6", "length_angstrom": 1.466}
{"bond": "C6-C7", "length_angstrom": 1.504}
{"bond": "C7-C8", "length_angstrom": 1.507}
{"bond": "C8-Si9", "length_angstrom": 1.870}
{"bond": "Si9-C10", "length_angstrom": 1.869}
{"bond": "Si9-C11", "length_angstrom": 1.869}
{"bond": "Si9-C12", "length_angstrom": 1.868}
{"bond": "C8-C6", "length_angstrom": 1.528}

{"angle": "C1-S2-O3", "value_degrees": 106.6}
{"angle": "C1-S2-C4", "value_degrees": 96.0}
{"angle": "O3-S2-C4", "value_degrees": 106.9}
{"angle": "S2-C4-C5", "value_degrees": 118.3}
{"angle": "C4-C5-C6", "value_degrees": 125.6}
{"angle": "C5-C6-C7", "value_degrees": 118.9}
{"angle": "C5-C6-C8", "value_degrees": 119.1}
{"angle": "C7-C6-C8", "value_degrees": 59.6}
{"angle": "C6-C7-C8", "value_degrees": 61.0}
{"angle": "C7-C8-Si9", "value_degrees": 124.0}
{"angle": "C7-C8-C6", "value_degrees": 59.4}
{"angle": "Si9-C8-C6", "value_degrees": 125.3}
{"angle": "C8-Si9-C10", "value_degrees": 112.7}
{"angle": "C8-Si9-C11", "value_degrees": 106.4}

Fc1cccc2[nH]cnc12:

{"bond": "F1-C2", "length_angstrom": 1.335}
{"bond": "C2:C3", "length_angstrom": 1.377}
{"bond": "C3:C4", "length_angstrom": 1.406}
{"bond": "C4:C5", "length_angstrom": 1.384}
{"bond": "C5:C6", "length_angstrom": 1.394}
{"bond": "C6:N7", "length_angstrom": 1.378}
{"bond": "N7:C8", "length_angstrom": 1.369}
{"bond": "C8:N9", "length_angstrom": 1.304}
{"bond": "N9:C10", "length_angstrom": 1.384}
{"bond": "C10:C2", "length_angstrom": 1.395}
{"bond": "C10:C6", "length_angstrom": 1.404}

{"angle": "F1-C2-C3", "value_degrees": 120.1}
{"angle": "F1-C2-C10", "value_degrees": 119.8}
{"angle": "C3-C2-C10", "value_degrees": 120.1}
{"angle": "C2-C3-C4", "value_degrees": 120.2}
{"angle": "C3-C4-C5", "value_degrees": 121.9}
{"angle": "C4-C5-C6", "value_degrees": 116.4}
{"angle": "C5-C6-N7", "value_degrees": 132.5}
{"angle": "C5-C6-C10", "value_degrees": 123.4}
{"angle": "N7-C6-C10", "value_degrees": 104.1}
{"angle": "C6-N7-C8", "value_degrees": 106.9}
{"angle": "N7-C8-N9", "value_degrees": 113.8}
{"angle": "C8-N9-C10", "value_degrees": 104.1}
{"angle": "N9-C10-C2", "value_degrees": 130.8}
{"angle": "N9-C10-C6", "value_degrees": 111.1}

C=C(C)[C@](O)(CC(F)F)OC:

{"bond": "C1=C2", "length_angstrom": 1.333}
{"bond": "C2-C3", "length_angstrom": 1.501}
{"bond": "C2-C4", "length_angstrom": 1.519}
{"bond": "C4-O5", "length_angstrom": 1.400}
{"bond": "C4-C6", "length_angstrom": 1.531}
{"bond": "C6-C7", "length_angstrom": 1.505}
{"bond": "C7-F8", "length_angstrom": 1.357}
{"bond": "C7-F9", "length_angstrom": 1.375}
{"bond": "C4-O10", "length_angstrom": 1.418}
{"bond": "O10-C11", "length_angstrom": 1.420}

{"angle": "C1-C2-C3", "value_degrees": 122.3}
{"angle": "C1-C2-C4", "value_degrees": 121.3}
{"angle": "C3-C2-C4", "value_degrees": 116.3}
{"angle": "C2-C4-O5", "value_degrees": 108.2}
{"angle": "C2-C4-C6", "value_degrees": 110.6}
{"angle": "C2-C4-O10", "value_degrees": 110.8}
{"angle": "O5-C4-C6", "value_degrees": 111.4}
{"angle": "O5-C4-O10", "value_degrees": 111.1}
{"angle": "C6-C4-O10", "value_degrees": 104.7}
{"angle": "C4-C6-C7", "value_degrees": 113.5}
{"angle": "C6-C7-F8", "value_degrees": 109.5}
{"angle": "C6-C7-F9", "value_degrees": 110.4}
{"angle": "F8-C7-F9", "value_degrees": 106.3}
{"angle": "C4-O10-C11", "value_degrees": 114.0}